Calculated positions (Å), molecules relaxed and distorted. Atoms in the order of the SMILES, hydrogens last

O=C(O)CCC#CCl

0.200 eV higher:
13
positions
O 0.218 -2.438 0.443
C 0.956 -1.530 0.265
O 2.286 -1.716 0.215
C 0.562 -0.101 -0.020
C -0.924 0.072 0.066
C -1.297 1.478 -0.212
C -1.648 2.648 -0.405
Cl -1.997 4.195 -0.698
H 2.467 -2.616 0.359
H 0.937 0.194 -1.018
H 1.071 0.533 0.650
H -1.449 -0.547 -0.673
H -1.291 -0.197 1.027

Relaxed:
13
positions
O 0.206 -2.420 0.489
C 0.967 -1.522 0.244
O 2.302 -1.692 0.181
C 0.580 -0.095 -0.025
C -0.930 0.097 0.054
C -1.311 1.484 -0.210
C -1.604 2.630 -0.431
Cl -2.023 4.186 -0.730
H 2.465 -2.626 0.364
H 0.962 0.183 -1.008
H 1.095 0.540 0.695
H -1.422 -0.562 -0.661
H -1.286 -0.200 1.039

COC(CCO)(OC)C(N)=O

1.267 eV higher:
24
positions
C 0.806 -1.546 -1.515
O 0.351 -0.323 -1.139
C 0.044 -0.069 0.199
C -0.556 1.369 0.295
C -1.775 1.604 -0.587
O -1.454 1.685 -1.884
O 1.163 -0.311 0.909
C 2.304 0.585 0.650
C -0.947 -1.121 0.668
N -0.865 -1.502 1.912
O -1.816 -1.572 -0.042
H 0.058 -2.286 -1.364
H 1.099 -1.494 -2.527
H 1.749 -1.771 -0.947
H -0.767 1.415 1.408
H 0.261 1.999 0.030
H -2.139 2.505 -0.140
H -2.503 0.888 -0.411
H -0.983 0.988 -2.150
H 2.515 0.776 -0.385
H 2.122 1.586 1.097
H 3.091 0.140 1.141
H -1.483 -2.289 2.242
H 0.028 -1.290 2.415

Relaxed:
24
positions
C 0.835 -1.554 -1.532
O 0.340 -0.263 -1.187
C 0.044 -0.086 0.167
C -0.544 1.315 0.321
C -1.786 1.593 -0.519
O -1.495 1.730 -1.895
O 1.190 -0.274 0.975
C 2.274 0.609 0.708
C -0.980 -1.137 0.651
N -0.839 -1.516 1.940
O -1.876 -1.518 -0.077
H 0.063 -2.310 -1.399
H 1.116 -1.499 -2.579
H 1.710 -1.804 -0.932
H -0.774 1.456 1.379
H 0.221 2.039 0.037
H -2.208 2.545 -0.203
H -2.537 0.817 -0.354
H -1.014 0.936 -2.149
H 2.424 0.725 -0.364
H 2.111 1.586 1.162
H 3.153 0.152 1.150
H -1.452 -2.231 2.285
H 0.020 -1.310 2.416

CC(=O)[C@@H](O)/C=C/C(=O)C1CC1

0.266 eV higher:
24
positions
C 3.439 0.875 -1.204
C 2.242 1.093 -2.080
O 2.221 0.803 -3.255
C 0.988 1.711 -1.455
O -0.026 1.795 -2.409
C 0.575 0.933 -0.243
C -0.578 0.271 -0.140
C -0.897 -0.485 1.099
O -0.123 -0.537 2.039
C -2.204 -1.183 1.133
C -2.294 -2.568 1.838
C -2.874 -1.312 2.485
H 3.581 1.709 -0.519
H 4.321 0.733 -1.819
H 3.275 -0.020 -0.602
H 1.284 2.718 -1.125
H 0.367 1.474 -3.232
H 1.259 0.913 0.598
H -1.292 0.284 -0.951
H -2.837 -1.074 0.267
H -1.300 -2.831 2.281
H -2.879 -3.273 1.457
H -3.950 -1.244 2.500
H -2.348 -0.844 3.304

Relaxed:
24
positions
C 3.439 0.875 -1.204
C 2.242 1.093 -2.080
O 2.221 0.803 -3.255
C 0.988 1.711 -1.455
O -0.026 1.795 -2.409
C 0.575 0.933 -0.243
C -0.578 0.271 -0.140
C -0.897 -0.485 1.099
O -0.123 -0.537 2.039
C -2.204 -1.183 1.133
C -2.244 -2.507 1.871
C -2.874 -1.312 2.485
H 3.581 1.709 -0.519
H 4.321 0.733 -1.819
H 3.275 -0.020 -0.602
H 1.284 2.718 -1.125
H 0.367 1.474 -3.232
H 1.259 0.913 0.598
H -1.292 0.284 -0.951
H -2.837 -1.074 0.267
H -1.300 -2.831 2.281
H -2.879 -3.273 1.457
H -3.950 -1.244 2.500
H -2.348 -0.844 3.304

CC(C)(C)/C(CC(=O)O)=N/O

0.407 eV higher:
24
positions
C -1.137 -0.642 -1.856
C -0.902 -0.300 -0.409
C -1.611 -1.424 0.452
C -1.511 1.009 -0.075
C 0.580 -0.318 -0.057
C 1.002 0.090 1.325
C 1.477 1.571 1.443
O 0.921 2.325 2.137
O 2.570 1.885 0.692
N 1.403 -0.632 -0.977
O 2.747 -0.529 -0.521
H -0.772 -1.584 -2.131
H -2.217 -0.605 -2.077
H -0.644 0.150 -2.459
H -2.656 -1.379 0.197
H -1.154 -2.387 0.199
H -1.523 -1.198 1.508
H -0.967 1.842 -0.678
H -1.357 1.317 0.990
H -2.550 1.048 -0.275
H 0.219 -0.036 2.007
H 1.863 -0.529 1.651
H 2.822 1.114 0.211
H 3.245 -0.874 -1.264

Relaxed:
24
positions
C -1.111 -0.619 -1.872
C -0.890 -0.310 -0.395
C -1.591 -1.382 0.448
C -1.476 1.068 -0.071
C 0.587 -0.302 -0.048
C 1.020 0.099 1.340
C 1.470 1.554 1.429
O 0.918 2.365 2.118
O 2.539 1.875 0.687
N 1.406 -0.644 -0.968
O 2.754 -0.581 -0.513
H -0.719 -1.599 -2.137
H -2.182 -0.605 -2.078
H -0.625 0.120 -2.506
H -2.655 -1.386 0.208
H -1.189 -2.371 0.232
H -1.496 -1.194 1.517
H -1.001 1.843 -0.673
H -1.353 1.335 0.978
H -2.542 1.066 -0.297
H 0.204 -0.019 2.043
H 1.851 -0.537 1.647
H 2.840 1.091 0.199
H 3.240 -0.867 -1.289

CC(=O)C/C=C/c1ccncc1

Relaxed:
23
positions
C -0.981 2.174 -3.748
C -0.914 1.028 -2.772
O -0.821 -0.122 -3.133
C -0.989 1.404 -1.301
C -0.646 0.276 -0.389
C 0.232 0.379 0.613
C 0.603 -0.697 1.537
C 0.261 -2.037 1.337
C 0.651 -2.983 2.272
N 1.350 -2.703 3.379
C 1.682 -1.425 3.562
C 1.340 -0.403 2.683
H -1.097 1.794 -4.758
H -1.804 2.843 -3.497
H -0.060 2.756 -3.681
H -0.355 2.274 -1.116
H -2.019 1.738 -1.130
H -1.149 -0.663 -0.585
H 0.716 1.334 0.790
H -0.286 -2.350 0.460
H 0.392 -4.025 2.127
H 2.252 -1.204 4.455
H 1.643 0.614 2.893

2.538 eV higher:
23
positions
C -0.945 2.161 -3.778
C -0.991 1.046 -2.757
O -0.890 -0.185 -3.150
C -0.948 1.465 -1.337
C -0.632 0.319 -0.440
C 0.322 0.385 0.578
C 0.531 -0.739 1.565
C 0.189 -1.984 1.357
C 0.742 -3.026 2.301
N 1.328 -2.733 3.436
C 1.717 -1.377 3.503
C 1.329 -0.389 2.640
H -1.064 1.835 -4.696
H -1.735 2.859 -3.439
H -0.013 2.743 -3.677
H -0.368 2.213 -1.102
H -2.036 1.787 -1.189
H -1.153 -0.738 -0.572
H 0.626 1.332 0.766
H -0.235 -2.383 0.531
H 0.359 -3.996 2.205
H 2.180 -1.254 4.386
H 1.688 0.587 2.878

O=C(CCO)/N=C\C1CCC1

Relaxed:
24
positions
O 1.172 1.173 -1.317
C 0.542 1.555 -0.351
C 1.188 2.156 0.872
C 2.702 2.055 0.820
O 3.247 2.790 -0.255
N -0.856 1.566 -0.335
C -1.514 0.481 -0.246
C -0.971 -0.897 -0.110
C -1.777 -1.927 0.717
C -1.418 -2.992 -0.340
C -1.146 -1.840 -1.331
H 0.789 1.649 1.755
H 0.874 3.199 0.938
H 3.129 2.471 1.730
H 2.998 1.003 0.761
H 2.904 2.377 -1.054
H -2.600 0.565 -0.298
H 0.076 -0.879 0.193
H -2.840 -1.688 0.686
H -1.477 -2.092 1.749
H -2.176 -3.723 -0.605
H -0.497 -3.510 -0.079
H -0.305 -1.912 -2.013
H -2.045 -1.581 -1.891

2.249 eV higher:
24
positions
O 1.172 1.173 -1.317
C 0.542 1.555 -0.351
C 1.188 2.156 0.872
C 2.702 2.055 0.820
O 3.247 2.790 -0.255
N -0.856 1.566 -0.335
C -1.514 0.481 -0.246
C -0.971 -0.897 -0.110
C -1.777 -1.927 0.717
C -1.418 -2.992 -0.340
C -1.398 -1.818 -1.126
H 0.789 1.649 1.755
H 0.874 3.199 0.938
H 3.129 2.471 1.730
H 2.998 1.003 0.761
H 2.904 2.377 -1.054
H -2.600 0.565 -0.298
H 0.076 -0.879 0.193
H -2.840 -1.688 0.686
H -1.477 -2.092 1.749
H -2.176 -3.723 -0.605
H -0.497 -3.510 -0.079
H -0.305 -1.912 -2.013
H -2.045 -1.581 -1.891